Proton affinities, calculated (isolated molecules, 298.15 K, from a machine-learned potential, ±2 kJ/mol)

**COc1cccc(Br)c1**

ion formed          atom  proton affinity (kJ/mol)
C[OH+]c1cccc(Br)c1  O     766.4

**COc1cccc(C(=O)O)c1**

ion formed              atom  proton affinity (kJ/mol)
COc1cccc(C(O)=[OH+])c1  O     832.7
C[OH+]c1cccc(C(=O)O)c1  O     770.2

**COc1cccc(C=O)c1**

ion formed           atom  proton affinity (kJ/mol)
COc1cccc(C=[OH+])c1  O     845.2
C[OH+]c1cccc(C=O)c1  O     764.0

**COc1cccc(NC(C)=O)c1**

ion formed               atom  proton affinity (kJ/mol)
COc1cccc(NC(C)=[OH+])c1  O     905.3
C[OH+]c1cccc(NC(C)=O)c1  O     802.3